## Geometry (calculated, isolated molecules, Å, at the energy minimum)

31
C12H13NO5
N 0.580 -3.882 2.734
C -0.497 3.541 -0.771
O -0.621 -0.522 0.022
C -0.536 0.802 -0.298
C 0.062 1.290 -1.457
O 0.083 5.373 -2.141
C 0.398 -2.929 1.910
C -1.101 1.678 0.631
H 0.938 -4.204 0.332
C -1.081 3.038 0.395
H 0.532 3.049 -2.583
H -0.679 -3.542 -1.230
H 0.541 0.625 -2.157
H -1.524 -2.832 0.155
C 0.071 2.662 -1.687
C 0.640 -3.166 0.457
H 2.584 -2.730 -0.496
C 1.717 -2.208 -0.102
C -0.502 5.003 -0.981
H -1.517 3.731 1.100
H -1.555 1.269 1.522
H 2.045 -1.499 0.661
C -0.258 -1.472 -0.970
C -0.594 -2.836 -0.407
O -0.972 5.809 -0.216
H 0.023 6.335 -2.166
H -0.742 -1.218 -1.912
H 0.073 -1.947 2.248
O 1.118 -1.498 -1.191
H 0.473 -4.255 4.555
O 0.304 -3.462 4.043
SMILES: O=C(O)c1ccc(O[C@@H]2C[C@H](/C=N/O)CO2)cc1

31
C12H13NO5
C -2.951 0.346 -0.411
O 5.329 1.783 1.415
C 0.598 0.834 0.224
C -1.525 0.611 -0.848
H 3.154 1.512 -1.886
O -1.221 -0.417 -1.735
H -1.068 -2.185 -0.661
H -1.355 1.557 -1.360
H 0.746 0.955 -1.926
N -2.924 -2.922 1.419
O -0.732 0.556 0.331
C 2.644 1.188 1.440
C -1.809 -1.623 -1.229
C -2.839 -1.697 1.074
C 1.292 0.901 1.433
C 4.761 1.724 0.190
H 6.260 1.982 1.260
H 0.751 0.727 2.352
H -2.632 -1.017 1.891
H 3.183 1.240 2.374
H -2.127 -2.213 -2.083
H -3.625 0.708 -1.184
C -2.991 -1.186 -0.326
H -3.922 -1.583 -0.728
C 3.318 1.416 0.238
H -3.191 0.838 0.528
O 5.398 1.908 -0.818
O -3.174 -3.730 0.293
C 2.619 1.344 -0.963
H -3.227 -4.606 0.679
C 1.262 1.048 -0.984
SMILES: O=C(O)c1ccc(O[C@@H]2C[C@H](/C=N\O)CO2)cc1

28
C12H8N2O6
O 1.222 -2.467 0.778
H 0.205 -2.186 -1.947
H 3.455 1.681 3.656
O 1.043 2.574 -0.035
C -2.694 -0.445 -1.651
C -1.836 -1.478 -2.043
H 2.269 3.224 2.111
H -2.239 -2.317 -2.592
C 2.963 -0.073 2.532
C -2.169 0.621 -0.940
H -5.748 0.377 -1.841
O -4.617 -1.421 -2.649
C 2.293 2.160 1.925
C -4.126 -0.524 -2.014
O -4.837 0.524 -1.555
O 1.239 -0.211 -0.692
C 2.954 1.293 2.782
C 2.301 -0.536 1.409
N -0.871 0.701 -0.614
N 2.271 -1.980 1.177
H 3.459 -0.776 3.183
H -2.795 1.442 -0.627
H 0.253 2.125 -0.396
C 1.641 1.689 0.786
C -0.504 -1.411 -1.703
C -0.083 -0.293 -0.981
O 3.287 -2.609 1.428
C 1.661 0.317 0.514
SMILES: O=C(O)c1ccc(Oc2c(O)cccc2[N+](=O)[O-])nc1

20
C8H5N3O3S
S -1.235 -1.119 -4.386
H 2.778 -0.604 4.140
H -2.097 -0.783 1.077
C -1.865 -0.047 -2.409
O -1.983 0.440 -1.174
H -0.245 -0.956 2.744
C 1.349 0.795 0.315
C 1.145 0.128 1.523
C -0.093 -0.443 1.807
C 0.324 0.892 -0.611
O 1.977 -0.617 3.603
C -0.899 0.308 -0.312
C -1.126 -0.353 0.883
O 3.366 0.539 2.281
N -0.859 -0.762 -2.850
N -2.907 0.214 -3.263
H 0.466 1.406 -1.550
H 2.315 1.237 0.120
C 2.280 0.056 2.474
N -2.691 -0.329 -4.412
SMILES: O=C(O)c1ccc(Oc2nnsn2)cc1

24
C11H7ClN2O2S
H 3.056 -1.483 -2.536
C -2.707 0.768 0.205
O -3.625 2.227 -1.401
C -1.738 -0.733 1.791
C -2.854 -0.098 1.291
O -5.018 1.318 0.100
H 4.974 -0.073 -1.743
C -3.903 1.443 -0.340
H -4.466 2.616 -1.671
N 3.171 -0.165 1.093
C -0.501 -0.466 1.189
S 0.911 -1.256 1.884
C 4.158 0.105 0.236
C 2.082 -1.409 -0.634
C 2.145 -0.897 0.667
H -1.804 -1.423 2.620
C 4.161 -0.330 -1.082
Cl 0.785 -2.410 -1.156
C -1.436 0.957 -0.322
H -3.837 -0.260 1.711
H -1.286 1.619 -1.163
C 3.100 -1.106 -1.525
N -0.343 0.359 0.160
H 4.973 0.698 0.627
SMILES: O=C(O)c1ccc(Sc2ncccc2Cl)nc1

39
C18H17NO3
H -2.611 4.594 -3.998
C 1.688 -1.442 1.206
H 3.433 -0.281 1.595
C 2.002 -0.616 -1.518
H 3.682 -1.617 0.493
C -0.602 -2.121 0.815
H 1.931 -0.035 -2.436
C 1.596 -1.993 2.484
H -3.357 3.933 0.167
H 3.779 0.404 -0.831
O 1.327 -3.102 5.078
C 0.572 -1.510 0.365
H -1.457 -2.161 0.152
C -0.684 -2.671 2.082
C 2.807 0.100 -0.446
C 0.412 -3.166 4.296
C -1.577 2.044 -2.017
C -3.056 4.404 -1.906
H 2.442 -1.951 3.158
C -0.773 0.788 -2.153
H -3.630 5.319 -1.863
C -2.484 3.995 -3.107
H 2.286 1.014 -0.146
C 0.588 -0.910 -1.024
C 0.429 -2.603 2.924
O -0.753 -3.775 4.600
H -1.311 2.472 -4.087
H -0.287 0.832 -0.164
H -1.591 -3.148 2.421
C -2.899 3.629 -0.763
C -2.160 2.452 -0.817
H -2.073 1.844 0.074
C -1.753 2.817 -3.164
H 2.488 -1.564 -1.767
H 0.107 -1.597 -1.720
N -0.238 0.291 -1.008
C 2.985 -0.815 0.757
O -0.609 0.243 -3.234
H -0.651 -4.097 5.504
SMILES: O=C(O)c1ccc2c(c1)CCC[C@@H]2NC(=O)c1ccccc1